# Conformers (computed, gas phase, atoms numbered as in the SMILES, hydrogens last, machine-learned potential, ±0.4 kJ/mol)

## NC[C@H]1C[C@H](Br)C(=O)O1

| conformer | shape | ΔE (kJ/mol) |
| --- | --- | --- |
| 1 | H10-N1-C2-C3 172°; N1-C2-C3-C4 -56° | 0.0 |
| 2 | H10-N1-C2-C3 64°; N1-C2-C3-C4 179° | 3.9 |
| 3 | H10-N1-C2-C3 -80°; N1-C2-C3-C4 -57° | 4.1 |
| 4 | H10-N1-C2-C3 -62°; N1-C2-C3-C4 -177° | 4.5 |
| 5 | H10-N1-C2-C3 -54°; N1-C2-C3-C4 -60° | 6.1 |

## NC[C@H]1C[C@@H](Br)C(=O)O1

| conformer | shape | ΔE (kJ/mol) |
| --- | --- | --- |
| 1 | H10-N1-C2-C3 172°; N1-C2-C3-C4 -56° | 0.0 |
| 2 | H10-N1-C2-C3 -177°; N1-C2-C3-C4 178° | 1.6 |
| 3 | H10-N1-C2-C3 -179°; N1-C2-C3-C4 -180° | 1.8 |
| 4 | H10-N1-C2-C3 -162°; N1-C2-C3-C4 68° | 3.2 |
| 5 | H10-N1-C2-C3 -62°; N1-C2-C3-C4 -177° | 3.2 |

## NC[C@H]1C[C@H](Br)OC1=O

| conformer | shape | ΔE (kJ/mol) |
| --- | --- | --- |
| 1 | H10-N1-C2-C3 163°; N1-C2-C3-C4 -60° | 0.0 |
| 2 | H10-N1-C2-C3 64°; N1-C2-C3-C4 172° | 5.0 |
| 3 | H10-N1-C2-C3 -64°; N1-C2-C3-C4 177° | 6.4 |
| 4 | H10-N1-C2-C3 61°; N1-C2-C3-C4 -61° | 7.2 |
| 5 | H10-N1-C2-C3 70°; N1-C2-C3-C4 61° | 7.3 |

## NC[C@H]1C[C@@H](Br)OC1=O

| conformer | shape | ΔE (kJ/mol) |
| --- | --- | --- |
| 1 | H10-N1-C2-C3 -79°; N1-C2-C3-C4 -61° | 0.0 |
| 2 | H10-N1-C2-C3 58°; N1-C2-C3-C4 173° | 0.7 |
| 3 | H10-N1-C2-C3 65°; N1-C2-C3-C4 172° | 2.7 |
| 4 | H10-N1-C2-C3 159°; N1-C2-C3-C4 62° | 3.3 |
| 5 | H10-N1-C2-C3 -64°; N1-C2-C3-C4 -61° | 3.7 |